Bond strengths (computed, gas phase, 298.15 K, from a machine-learned potential, ±0.019 eV)

[C-]#[N+]CC(=O)O

bond,radicals formed,bond dissociation enthalpy (eV)
C-C,[C-]#[N+][CH2] + O=[C]O,3.565
C-H,[C-]#[N+][CH]C(=O)O + hydrogen atom ([H]),3.892
C-O,[C-]#[N+]C[C]=O + hydroxyl radical ([OH]),4.742
O-H,[C-]#[N+]CC([O])=O + hydrogen atom ([H]),4.838

[C-]#[N+]CC(=O)OC

bond,radicals formed,bond dissociation enthalpy (eV)
C-C,[C-]#[N+][CH2] + CO[C]=O,3.626
C-H,[C-]#[N+][CH]C(=O)OC + hydrogen atom ([H]),3.891
C-O,[C-]#[N+]CC([O])=O + methyl radical ([CH3]),3.909
C-H,[C-]#[N+]CC(=O)O[CH2] + hydrogen atom ([H]),4.343
C-O,[C-]#[N+]C[C]=O + methoxy radical (C[O]),4.373